Enthalpies of homolysis, calculated (isolated molecules, 298.15 K, ±0.02 eV)

**CC(=O)c1ccc(C)s1**

bond: radicals formed | enthalpy of homolysis (eV)
C-H: CC(=O)c1c[c]c(C)s1 + [H] | 5.005
C-H: CC(=O)c1[c]cc(C)s1 + [H] | 4.986
C-C: CC(=O)c1cc[c]s1 + [CH3] | 4.699
C-C: C[C]=O + Cc1cc[c]s1 | 4.531
C-H: [CH2]C(=O)c1ccc(C)s1 + [H] | 4.195
C-H: [CH2]c1ccc(C(C)=O)s1 + [H] | 3.739
C-C: [CH3] + Cc1ccc([C]=O)s1 | 3.678

**NNc1nnn[nH]1**

C-N: [NH]N + [c]1nnn[nH]1 | 4.147
N-H: NNC1=NN=N[N]1 + [H] | 4.046
N-H: [NH]Nc1nnn[nH]1 + [H] | 3.570
N-H: N[N]c1nnn[nH]1 + [H] | 3.256
N-N: [NH2] + [NH]c1nnn[nH]1 | 2.506

**CCc1ccc2ccc(CN)cc2n1**

C-H: CCc1ccc2ccc(CN)[c]c2n1 + [H] | 4.977
C-H: CCc1ccc2c[c]c(CN)cc2n1 + [H] | 4.895
C-H: CCc1[c]cc2ccc(CN)cc2n1 + [H] | 4.886
C-H: CCc1ccc2[c]cc(CN)cc2n1 + [H] | 4.879
C-H: CCc1c[c]c2ccc(CN)cc2n1 + [H] | 4.862
C-H: [CH2]Cc1ccc2ccc(CN)cc2n1 + [H] | 4.420
N-H: CCc1ccc2ccc(C[NH])cc2n1 + [H] | 4.348
C-C: [CH2]C + NCc1ccc2cc[c]nc2c1 | 4.242
C-C: CCc1ccc2cc[c]cc2n1 + [CH2]N | 4.149
C-H: C[CH]c1ccc2ccc(CN)cc2n1 + [H] | 3.764
C-H: CCc1ccc2ccc([CH]N)cc2n1 + [H] | 3.404
C-C: [CH3] + [CH2]c1ccc2ccc(CN)cc2n1 | 3.402
C-N: [CH2]c1ccc2ccc(CC)nc2c1 + [NH2] | 3.156

**CC(C)c1ccc2cc(S)oc2c1**

C-H: CC(C)c1ccc2[c]c(S)oc2c1 + [H] | 5.223
C-H: CC(C)c1[c]c2oc(S)cc2cc1 + [H] | 4.968
C-H: CC(C)c1c[c]c2cc(S)oc2c1 + [H] | 4.911
C-H: CC(C)c1[c]cc2cc(S)oc2c1 + [H] | 4.904
C-H: [CH2]C(C)c1ccc2cc(S)oc2c1 + [H] | 4.402
C-C: C[CH]C + Sc1cc2cc[c]cc2o1 | 4.380
C-S: CC(C)c1ccc2c[c]oc2c1 + [SH] | 4.102
C-H: C[C](C)c1ccc2cc(S)oc2c1 + [H] | 3.733
C-C: [CH3] + C[CH]c1ccc2cc(S)oc2c1 | 3.270
S-H: CC(C)c1ccc2cc([S])oc2c1 + [H] | 3.151